Calculated conformers of COC(=O)c1ccc([C@H](O)N2CCC[C@H](N)[C@H]2N)cn1 (gas phase, atoms numbered as in the SMILES, hydrogens last, ±0.1 kcal/mol)

conformer: shape | relative energy (kcal/mol)
- 1: C1-O2-C3-O4 0°; O2-C3-C5-C6 179°; C7-C8-C9-O10 -120°; C8-C9-O10-H27 -169°; C8-C9-N11-C12 -53°; C9 on N11 equatorial; N16 on C15 equatorial; N18 on C17 equatorial; hydrogen bond O10-H···N18 1.78 Å | 0.00
- 2: C1-O2-C3-O4 0°; O2-C3-C5-C6 178°; C7-C8-C9-O10 -156°; C8-C9-O10-H27 -173°; C8-C9-N11-C12 54°; C9 on N11 equatorial; N16 on C15 equatorial; N18 on C17 equatorial | 0.25
- 3: C1-O2-C3-O4 0°; O2-C3-C5-C6 180°; C7-C8-C9-O10 171°; C8-C9-O10-H27 -170°; C8-C9-N11-C12 69°; hydrogen bond O10-H···N18 2.02 Å | 1.51
- 4: C1-O2-C3-O4 0°; O2-C3-C5-C6 -179°; C7-C8-C9-O10 33°; C8-C9-O10-H27 59°; C8-C9-N11-C12 60°; C9 on N11 equatorial; N16 on C15 equatorial; N18 on C17 equatorial | 3.04
- 5: C1-O2-C3-O4 0°; O2-C3-C5-C6 -178°; C7-C8-C9-O10 -112°; C8-C9-O10-H27 44°; C8-C9-N11-C12 -59°; C9 on N11 equatorial; N16 on C15 equatorial; N18 on C17 equatorial; hydrogen bond N18-H···O10 2.05 Å | 4.94